A relaxed molecule, calculated positions (Å). Atoms in the order of the SMILES, hydrogens last

CC(C)C/C(=N\O)c1ccco1:

atom,x (Å),y (Å),z (Å)
C1,-2.809,0.241,-0.849
C2,-1.485,0.389,-0.112
C3,-1.708,0.884,1.311
C4,-0.737,-0.952,-0.131
C5,0.628,-0.858,0.482
N6,0.965,-1.271,1.651
O7,-0.117,-1.838,2.336
C8,1.699,-0.211,-0.270
C9,2.961,0.187,0.050
C10,3.510,0.767,-1.132
C11,2.542,0.680,-2.079
O12,1.429,0.087,-1.574
H13,-2.657,-0.087,-1.877
H14,-3.443,-0.494,-0.350
H15,-3.350,1.187,-0.871
H16,-0.873,1.122,-0.644
H17,-2.319,0.172,1.870
H18,-2.221,1.845,1.306
H19,-0.766,1.003,1.846
H20,-1.317,-1.702,0.404
H21,-0.624,-1.278,-1.165
H22,0.295,-2.119,3.156
H23,3.426,0.076,1.013
H24,4.487,1.195,-1.260
H25,2.486,0.980,-3.109